# Conformers, computed (gas phase, atoms numbered as in the SMILES, hydrogens last, machine-learned potential, ±0.4 kJ/mol)

## O=C(O)CC(=O)NCO

{"conformer": "1", "shape": "O1-C2-O3-H10 1°; O1-C2-C4-C5 21°; C2-C4-C5-O6 158°; C4-C5-N7-C8 178°; C5-N7-C8-O9 -63°; hydrogen bond N7-H···O1 1.97 Å; hydrogen bond O9-H···O6 2.29 Å", "relative_energy_kj_per_mol": 0.00}
{"conformer": "2", "shape": "O1-C2-O3-H10 1°; O1-C2-C4-C5 27°; C2-C4-C5-O6 167°; C4-C5-N7-C8 -176°; C5-N7-C8-O9 64°; hydrogen bond N7-H···O1 1.99 Å; hydrogen bond O9-H···O6 2.28 Å", "relative_energy_kj_per_mol": 0.44}
{"conformer": "3", "shape": "O1-C2-O3-H10 -174°; O1-C2-C4-C5 152°; C2-C4-C5-O6 37°; C4-C5-N7-C8 -174°; C5-N7-C8-O9 66°; hydrogen bond O3-H···O6 1.74 Å", "relative_energy_kj_per_mol": 3.78}
{"conformer": "4", "shape": "O1-C2-O3-H10 1°; O1-C2-C4-C5 -108°; C2-C4-C5-O6 144°; C4-C5-N7-C8 -174°; C5-N7-C8-O9 65°", "relative_energy_kj_per_mol": 9.10}
{"conformer": "5", "shape": "O1-C2-O3-H10 -1°; O1-C2-C4-C5 110°; C2-C4-C5-O6 -126°; C4-C5-N7-C8 -176°; C5-N7-C8-O9 65°", "relative_energy_kj_per_mol": 9.61}

## NCC1=CCC[C@H]1c1ccc(N)cc1

{"conformer": "1", "shape": "H15-N1-C2-C3 65°; N1-C2-C3-C4 121°; C6-C7-C8-C9 -115°; C10-C11-N12-H27 -27°", "relative_energy_kj_per_mol": 0.00}
{"conformer": "2", "shape": "H15-N1-C2-C3 56°; N1-C2-C3-C4 -1°; C6-C7-C8-C9 64°; C10-C11-N12-H27 -157°", "relative_energy_kj_per_mol": 1.90}
{"conformer": "3", "shape": "H15-N1-C2-C3 175°; N1-C2-C3-C4 125°; C6-C7-C8-C9 -140°; C10-C11-N12-H27 -28°", "relative_energy_kj_per_mol": 2.91}
{"conformer": "4", "shape": "H15-N1-C2-C3 56°; N1-C2-C3-C4 -108°; C6-C7-C8-C9 60°; C10-C11-N12-H27 27°", "relative_energy_kj_per_mol": 3.61}
{"conformer": "5", "shape": "H15-N1-C2-C3 -174°; N1-C2-C3-C4 136°; C6-C7-C8-C9 -114°; C10-C11-N12-H27 -156°", "relative_energy_kj_per_mol": 7.22}

## CC(=O)Oc1cscc1C(C)(C)C

{"conformer": "1", "shape": "C1-C2-O4-C5 -179°; C2-O4-C5-C6 0°; C8-C9-C10-C11 -119°", "relative_energy_kj_per_mol": 0.00}
{"conformer": "2", "shape": "C1-C2-O4-C5 179°; C2-O4-C5-C6 -4°; C8-C9-C10-C11 120°", "relative_energy_kj_per_mol": 0.11}

## C#CCN(C)/C=C/C(F)F

{"conformer": "1", "shape": "C2-C3-N4-C5 -65°; C3-N4-C6-C7 -151°; C6-C7-C8-F9 -126°", "relative_energy_kj_per_mol": 0.00}
{"conformer": "2", "shape": "C2-C3-N4-C5 -71°; C3-N4-C6-C7 7°; C6-C7-C8-F9 -118°", "relative_energy_kj_per_mol": 1.70}
{"conformer": "3", "shape": "C2-C3-N4-C5 -65°; C3-N4-C6-C7 -151°; C6-C7-C8-F9 -2°", "relative_energy_kj_per_mol": 3.61}
{"conformer": "4", "shape": "C2-C3-N4-C5 -71°; C3-N4-C6-C7 7°; C6-C7-C8-F9 2°", "relative_energy_kj_per_mol": 4.99}

## OB(O)[C@H](O)/C=C/CCl

{"conformer": "1", "shape": "H10-O1-B2-O3 0°; O1-B2-O3-H11 179°; O1-B2-C4-O5 -177°; B2-C4-O5-H13 -178°; B2-C4-C6-C7 110°; hydrogen bond O3-H···O5 2.13 Å", "relative_energy_kj_per_mol": 0.00}
{"conformer": "2", "shape": "H10-O1-B2-O3 -178°; O1-B2-O3-H11 175°; O1-B2-C4-O5 -12°; B2-C4-O5-H13 174°; B2-C4-C6-C7 -106°; hydrogen bond O1-H···O5 2.14 Å", "relative_energy_kj_per_mol": 10.14}
{"conformer": "3", "shape": "H10-O1-B2-O3 -179°; O1-B2-O3-H11 179°; O1-B2-C4-O5 -174°; B2-C4-O5-H13 -177°; B2-C4-C6-C7 108°; hydrogen bond O3-H···O5 2.12 Å", "relative_energy_kj_per_mol": 14.07}
{"conformer": "4", "shape": "H10-O1-B2-O3 179°; O1-B2-O3-H11 180°; O1-B2-C4-O5 3°; B2-C4-O5-H13 -180°; B2-C4-C6-C7 109°; hydrogen bond O1-H···O5 2.12 Å", "relative_energy_kj_per_mol": 16.35}

## OB(O)[C@H](O)/C=C\CCl

{"conformer": "1", "shape": "H10-O1-B2-O3 0°; O1-B2-O3-H11 180°; O1-B2-C4-O5 0°; B2-C4-O5-H13 5°; B2-C4-C6-C7 -99°; hydrogen bond O5-H···O1 2.12 Å", "relative_energy_kj_per_mol": 0.00}
{"conformer": "2", "shape": "H10-O1-B2-O3 0°; O1-B2-O3-H11 178°; O1-B2-C4-O5 -175°; B2-C4-O5-H13 179°; B2-C4-C6-C7 -88°; hydrogen bond O3-H···O5 2.14 Å", "relative_energy_kj_per_mol": 0.28}
{"conformer": "3", "shape": "H10-O1-B2-O3 179°; O1-B2-O3-H11 179°; O1-B2-C4-O5 1°; B2-C4-O5-H13 -179°; B2-C4-C6-C7 -103°; hydrogen bond O1-H···O5 2.10 Å", "relative_energy_kj_per_mol": 2.05}
{"conformer": "4", "shape": "H10-O1-B2-O3 -2°; O1-B2-O3-H11 3°; O1-B2-C4-O5 25°; B2-C4-O5-H13 -175°; B2-C4-C6-C7 76°", "relative_energy_kj_per_mol": 30.81}